One bond to hydrogen stretched or pressed, computed positions (pm) and forces (nN, ±0.014). Atoms in the order of the SMILES, hydrogens last

molecule,bond,relaxed length (pm),length (pm),"force on H, away from its neighbour (nN)",energy above the relaxed shape (zJ)
FC(F)(F)ON1CCCO1,C8–H13,108.6,119.5,-4.309,26

## FC(F)(F)ON1CCCO1

atom x y z Fx Fy Fz
F1 -276.3 16.9 109.1 -0.001 0.004 -0.011
C2 -227.7 -82.8 36.6 0.012 -0.015 0.015
F3 -221.3 -190.1 114.9 0.005 0.000 -0.012
F4 -311.6 -108.3 -62.6 0.013 0.008 0.002
O5 -108.2 -53.3 -20.4 -0.065 0.000 -0.023
N6 -12.9 -19.1 86.4 0.034 -0.023 -0.015
C7 114.3 -70.7 34.0 0.168 0.013 0.054
C8 152.6 25.8 -78.1 3.856 0.560 -0.132
C9 76.9 152.6 -38.6 0.130 0.048 0.042
O10 2.5 118.1 81.2 0.018 0.059 -0.004
H11 183.8 -65.6 117.5 -0.041 -0.006 -0.019
H12 100.8 -173.7 3.2 0.006 -0.012 -0.009
H13 270.8 43.0 -82.8 -4.259 -0.641 0.132
H14 118.8 -11.3 -174.4 0.165 0.025 -0.006
H15 6.8 184.4 -115.4 -0.010 -0.012 -0.024
H16 141.3 235.4 -10.7 -0.030 -0.009 0.006